## Deprotonation enthalpies of O=[N+]([O-])c1cc(S)n[nH]1 (computed, gas phase, 298.15 K, ±2 kJ/mol)

ion formed                    atom  deprotonation enthalpy (kJ/mol)
O=[N+]([O-])c1cc(S)n[n-]1     N     1366
O=[N+]([O-])c1cc([S-])n[nH]1  S     1381